**Tautomers, calculated (gas phase, 298.15 K, from a machine-learned potential, ±1.7 kJ/mol)**

| tautomer A | tautomer B | ΔH (A to B) (kJ/mol) | ΔG (A to B) (kJ/mol) | B at equilibrium (%) |
| --- | --- | --- | --- | --- |
| N#Cc1ccc(O)nc1 | N#Cc1ccc(=O)[nH]c1 | 4 | 4 | 18 |
| N#Cc1ccc(S)cn1 | N#CC1=NCC(=S)C=C1 | 112 | 112 | <1 |
| N#Cc1ccc(S)nc1 | N#Cc1ccc(=S)[nH]c1 | 9 | 11 | 1 |